Calculated electron affinities of radicals (isolated molecules, 298.15 K, machine-learned potential, ±0.02 eV)

| radical | anion | electron affinity (eV) |
| --- | --- | --- |
| [CH2]C(=O)NC=C(C)C(C)(C)C | [CH2-]C(=O)NC=C(C)C(C)(C)C | 1.814 |
| CC(=O)[N]C=C(C)C(C)(C)C | CC(=O)[N-]C=C(C)C(C)(C)C | 2.278 |
| C=COC(=O)[CH]C(C)C | C=COC(=O)[CH-]C(C)C | 2.006 |
| [O]C(=O)C1CCCC(Cl)C1 | O=C([O-])C1CCCC(Cl)C1 | 3.708 |
| O=C(O)[C]1CCCC(Cl)C1 | O=C(O)[C-]1CCCC(Cl)C1 | 1.946 |
| CC(C)c1nc([O])cs1 | CC(C)c1nc([O-])cs1 | 2.146 |
| [CH2]C(=O)OCC(C)N(C)C | [CH2-]C(=O)OCC(C)N(C)C | 1.898 |
| Cc1c(C(=O)[CH]F)cnc(C(N)=O)c1C(F)(F)F | Cc1c(C(=O)[CH-]F)cnc(C(N)=O)c1C(F)(F)F | 2.606 |
| Cc1c(C(=O)CF)cnc(C([NH])=O)c1C(F)(F)F | Cc1c(C(=O)CF)cnc(C([NH-])=O)c1C(F)(F)F | 3.462 |
| C=CC1[CH]C(=O)C=CC1 | C=CC1[CH-]C(=O)C=CC1 | 1.815 |